Computed isomers of C17H32N2O3S (gas phase, 298.15 K, from a machine-learned potential, ±1.4 kJ/mol):

| isomer | ΔH relative to the lowest isomer listed (kJ/mol) |
| --- | --- |
| C[C@@H]1CC[C@H](S(N)(=O)=O)CC[C@@H](O[C@@H]2CC[C@H]3NCC[C@@H]3C2)C1 | 0 |
| C[C@@H]1CC[C@H](S(N)(=O)=O)CC[C@@H](O[C@@H]2CC[C@@H]3NCC[C@@H]3C2)C1 | 3 |
| C[C@@H]1CC[C@@H](S(N)(=O)=O)CC[C@@H](O[C@H]2CC[C@H]3NCC[C@@H]3C2)C1 | 6 |
| C[C@@H]1CC[C@@H](S(N)(=O)=O)CC[C@@H](O[C@@H]2CC[C@@H]3NCC[C@H]3C2)C1 | 6 |